Conformers of N/C=C/C=C\C=C/C(N)=O, calculated (gas phase, atoms numbered as in the SMILES, hydrogens last, machine-learned potential, ±0.1 kcal/mol):

conformer: shape, energy above the lowest (kcal/mol)
1: H11-N1-C2-C3 154°; C2-C3-C4-C5 180°; C4-C5-C6-C7 -180°; C6-C7-C8-N9 -179°; C7-C8-N9-H19 173°, 0.00
2: H11-N1-C2-C3 -155°; C2-C3-C4-C5 -178°; C4-C5-C6-C7 -174°; C6-C7-C8-N9 33°; C7-C8-N9-H19 169°, 1.37
3: H11-N1-C2-C3 -155°; C2-C3-C4-C5 177°; C4-C5-C6-C7 -47°; C6-C7-C8-N9 -37°; C7-C8-N9-H19 20°, 2.60
4: H11-N1-C2-C3 149°; C2-C3-C4-C5 -37°; C4-C5-C6-C7 170°; C6-C7-C8-N9 174°; C7-C8-N9-H19 -16°, 2.92